Computed enthalpies of isomers (gas phase, 298.15 K):

C10H6ClF4N3O2 (±0.013 eV)

isomer: relative enthalpy (eV)
N#CC(F)(F)CN(/C=N/O)c1c(F)c(F)cc(O)c1Cl: 0.000
N#CC(F)(F)CN(/C=N\O)c1c(F)c(F)cc(O)c1Cl: 0.080

C13H13NO3 (±0.03 eV)

CC(=O)O[C@@H](Cc1ccncc1)c1ccco1: 0.000
C=C(C)CC(=O)/C=C/c1ccc([N+](=O)[O-])cc1: 3.160
C=C(C)/C=C/[C@@H](C=O)c1ccc([N+](=O)[O-])cc1: 3.456
CO/C=C/C=C/C=C/c1ccc([N+](=O)[O-])cc1: 3.855
COc1ccc(/C=C/C=C/C=C/[N+](=O)[O-])cc1: 3.867
C#CC[C@@H](CC=O)Cc1ccc([N+](=O)[O-])cc1: 4.065

C10H11FO2 (±0.01 eV)

OCC/C(O)=C/c1ccc(F)cc1: 0.000
OCC/C(O)=C\c1ccc(F)cc1: 0.110